Conformers (computed, isolated molecules, atoms numbered as in the SMILES, hydrogens last, ±0.4 kJ/mol)

C=CCBc1cccs1:

conformer: shape, energy above the lowest (kJ/mol)
- 1: C1-C2-C3-B4 117°; C2-C3-B4-C5 -137°; C3-B4-C5-C6 -176°, 0.00
- 2: C1-C2-C3-B4 -109°; C2-C3-B4-C5 122°; C3-B4-C5-C6 1°, 1.43
- 3: C1-C2-C3-B4 -98°; C2-C3-B4-C5 -86°; C3-B4-C5-C6 173°, 1.46
- 4: C1-C2-C3-B4 121°; C2-C3-B4-C5 -63°; C3-B4-C5-C6 1°, 8.34
- 5: C1-C2-C3-B4 178°; C2-C3-B4-C5 -180°; C3-B4-C5-C6 -179°, 11.59

18
C=CCBc1cccs1 conformer 1, 0.00 kJ/mol
C 3.099 -1.445 0.940
C 2.232 -1.647 -0.052
C 0.743 -1.542 0.085
B 0.144 -0.398 -0.807
C -0.933 0.573 -0.335
C -1.569 1.553 -1.080
C -2.543 2.276 -0.362
C -2.645 1.843 0.938
S -1.567 0.573 1.270
H 2.761 -1.207 1.940
H 4.164 -1.514 0.777
H 2.609 -1.875 -1.043
H 0.463 -1.462 1.138
H 0.287 -2.469 -0.291
H 0.522 -0.281 -1.935
H -1.323 1.727 -2.117
H -3.141 3.075 -0.772
H -3.301 2.221 1.705

18
C=CCBc1cccs1 conformer 2, 1.43 kJ/mol
C -1.249 -1.347 -2.621
C -1.870 -1.159 -1.456
C -1.661 0.030 -0.563
B -0.877 -0.438 0.716
C 0.461 0.168 1.129
C 1.192 1.185 0.535
C 2.397 1.484 1.200
C 2.585 0.689 2.306
S 1.304 -0.403 2.520
H -0.559 -0.610 -3.012
H -1.417 -2.235 -3.211
H -2.546 -1.924 -1.090
H -2.637 0.410 -0.243
H -1.158 0.826 -1.112
H -1.335 -1.320 1.380
H 0.856 1.694 -0.356
H 3.097 2.244 0.888
H 3.417 0.705 2.990

18
C=CCBc1cccs1 conformer 3, 1.46 kJ/mol
C 2.033 2.267 1.386
C 1.573 1.021 1.262
C 1.907 0.095 0.119
B 0.661 0.250 -0.828
C -0.614 -0.574 -0.656
C -1.811 -0.437 -1.339
C -2.809 -1.348 -0.935
C -2.367 -2.184 0.061
S -0.755 -1.856 0.492
H 2.731 2.680 0.670
H 1.729 2.897 2.210
H 0.863 0.646 1.991
H 2.037 -0.921 0.495
H 2.832 0.418 -0.356
H 0.656 1.097 -1.668
H -1.945 0.311 -2.106
H -3.804 -1.393 -1.351
H -2.917 -2.969 0.553

18
C=CCBc1cccs1 conformer 4, 8.34 kJ/mol
C -2.665 0.405 -0.682
C -1.583 0.956 -1.232
C -0.603 1.837 -0.510
B 0.872 1.263 -0.516
C 1.227 -0.061 0.151
C 0.429 -0.971 0.829
C 1.132 -2.084 1.329
C 2.474 -2.023 1.029
S 2.858 -0.624 0.151
H -2.917 0.580 0.357
H -3.328 -0.226 -1.256
H -1.379 0.760 -2.280
H -0.619 2.832 -0.961
H -0.936 1.948 0.527
H 1.755 1.868 -1.047
H -0.636 -0.829 0.940
H 0.683 -2.895 1.881
H 3.237 -2.737 1.290

CC(C)N1C[C@H]([C@@H](O)[C@H]2CC[C@H]2CCO)CN1:

- 1: C1-C2-N4-C5 166°; C5-C6-C7-O8 -52°; C6-C7-O8-H29 32°; C6-C7-C9-C10 63°; C11-C12-C13-C14 38°, 0.00
- 2: C1-C2-N4-C5 59°; C5-C6-C7-O8 51°; C6-C7-O8-H29 -72°; C6-C7-C9-C10 70°; C11-C12-C13-C14 -78°, 0.31
- 3: C1-C2-N4-C5 179°; C5-C6-C7-O8 -61°; C6-C7-O8-H29 -66°; C6-C7-C9-C10 65°; C11-C12-C13-C14 -65°, 0.39
- 4: C1-C2-N4-C5 171°; C5-C6-C7-O8 -58°; C6-C7-O8-H29 31°; C6-C7-C9-C10 163°; C11-C12-C13-C14 28°; hydrogen bond O15-H···O8 1.79 Å, 1.19
- 5: C1-C2-N4-C5 -62°; C5-C6-C7-O8 -50°; C6-C7-O8-H29 27°; C6-C7-C9-C10 72°; C11-C12-C13-C14 38°, 1.22